# Conformers (calculated, gas phase, atoms numbered as in the SMILES, hydrogens last, ±0.004 eV)

## O=[N+]([O-])N[C@H]1CCC[C@H](Cl)C1

conformer: shape | energy above the lowest (eV)
1: O1-N2-N4-C5 24°; N2-N4-C5-C6 152°; N4 on C5 equatorial; Cl10 on C9 axial | 0.000
2: O1-N2-N4-C5 -24°; N2-N4-C5-C6 86°; N4 on C5 axial; Cl10 on C9 equatorial | 0.020
3: O1-N2-N4-C5 153°; N2-N4-C5-C6 -51°; N4 on C5 equatorial; Cl10 on C9 axial | 0.022
4: O1-N2-N4-C5 151°; N2-N4-C5-C6 -56°; N4 on C5 axial; Cl10 on C9 equatorial | 0.249
5: O1-N2-N4-C5 156°; N2-N4-C5-C6 174° | 0.259

## O=[N+]([O-])N[C@H]1CCC[C@@H](Cl)C1

1: O1-N2-N4-C5 -28°; N2-N4-C5-C6 172°; N4 on C5 equatorial; Cl10 on C9 equatorial | 0.000
2: O1-N2-N4-C5 -157°; N2-N4-C5-C6 63°; N4 on C5 axial; Cl10 on C9 axial | 0.004
3: O1-N2-N4-C5 159°; N2-N4-C5-C6 88°; N4 on C5 equatorial; Cl10 on C9 equatorial | 0.019
4: O1-N2-N4-C5 23°; N2-N4-C5-C6 151°; N4 on C5 equatorial; Cl10 on C9 equatorial | 0.024
5: O1-N2-N4-C5 163°; N2-N4-C5-C6 92°; N4 on C5 axial; Cl10 on C9 axial | 0.045

## N#Cc1cccc2ccc(CN)cc12

1: C9-C10-C11-N12 -52°; C10-C11-N12-H22 -68° | 0.000
2: C9-C10-C11-N12 -73°; C10-C11-N12-H22 -56° | 0.025
3: C9-C10-C11-N12 -168°; C10-C11-N12-H22 69° | 0.028